## Proton affinities (computed, isolated molecules, 298.15 K, ±2 kJ/mol)

### COc1cc(CO)cc(F)n1

ion formed: atom, proton affinity (kJ/mol)
- COc1cc(CO)cc(F)[nH+]1: N, 912.1
- C[OH+]c1cc(CO)cc(F)n1: O, 774.0
- COc1cc(C[OH2+])cc(F)n1: O, 765.3

### COc1cc(F)nc(C2CC2)c1

- COc1cc(F)[nH+]c(C2CC2)c1: N, 932.0
- C[OH+]c1cc(F)nc(C2CC2)c1: O, 739.1

### COc1cc(F)nc([N+](=O)[O-])c1

- COc1cc(F)[nH+]c([N+](=O)[O-])c1: N, 866.7
- C[OH+]c1cc(F)nc([N+](=O)[O-])c1: O, 683.6

### COc1cc(N(C)C)cc(OC(C)=O)n1

- COc1cc(N(C)C)cc(OC(C)=O)[nH+]1: N, 995.6
- COc1cc([NH+](C)C)cc(OC(C)=O)n1: N, 919.1
- C[OH+]c1cc(N(C)C)cc(OC(C)=O)n1: O, 816.5
- COc1cc(N(C)C)cc([OH+]C(C)=O)n1: O, 800.3